Conformers (computed, isolated molecules, atoms numbered as in the SMILES, hydrogens last, from a machine-learned potential, ±0.4 kJ/mol)

COC(=O)[C@H]1COCc2cc([Si](C)(C)C)ccc21

conformer: shape, ΔE (kJ/mol)
1: C1-O2-C3-O4 -2°; O2-C3-C5-C6 145°; C10-C11-Si12-C13 179°, 0.00
2: C1-O2-C3-O4 -2°; O2-C3-C5-C6 142°; C10-C11-Si12-C13 21°, 0.33
3: C1-O2-C3-O4 -1°; O2-C3-C5-C6 -134°; C10-C11-Si12-C13 -3°, 1.07
4: C1-O2-C3-O4 -1°; O2-C3-C5-C6 -123°; C10-C11-Si12-C13 178°, 1.16
5: C1-O2-C3-O4 1°; O2-C3-C5-C6 55°; C10-C11-Si12-C13 110°, 1.41

COC(=O)[C@H]1CS[C@H](C#N)O[C@H]1C[C@H]1C[C@H]([N+](=O)[O-])[C@@H](C(C)=O)C1

1: C1-O2-C3-O4 2°; O2-C3-C5-C6 46°; O11-C12-C13-C14 -57°; C12-C13-C14-C15 -173°; C15-C16-N17-O18 -88°; C3 on C5 axial; C9 on C8 axial; C13 on C12 equatorial, 0.00
2: C1-O2-C3-O4 -1°; O2-C3-C5-C6 -130°; O11-C12-C13-C14 -59°; C12-C13-C14-C15 177°; C15-C16-N17-O18 161°; C3 on C5 axial; C9 on C8 axial; C13 on C12 equatorial, 8.62
3: C1-O2-C3-O4 -2°; O2-C3-C5-C6 -140°; O11-C12-C13-C14 -83°; C12-C13-C14-C15 61°; C15-C16-N17-O18 -92°; C3 on C5 axial; C9 on C8 axial; C13 on C12 equatorial, 8.78
4: C1-O2-C3-O4 -1°; O2-C3-C5-C6 26°; O11-C12-C13-C14 -48°; C12-C13-C14-C15 -173°; C15-C16-N17-O18 -169°; C3 on C5 equatorial; C9 on C8 equatorial; C13 on C12 axial, 14.83
5: C1-O2-C3-O4 -1°; O2-C3-C5-C6 31°; O11-C12-C13-C14 -67°; C12-C13-C14-C15 64°; C15-C16-N17-O18 -100°; C3 on C5 equatorial; C9 on C8 equatorial; C13 on C12 axial, 19.73